**Computed enthalpies of isomers (isolated molecules, 298.15 K)**

C6H7ClOS2 (±0.5 kcal/mol):

| isomer | relative enthalpy (kcal/mol) |
| --- | --- |
| ClCSSCc1ccco1 | 0.0 |
| C[S@@](=O)c1ccc(CCl)s1 | 10.8 |

C9H12O2 (±0.2 kcal/mol):

| isomer | relative enthalpy (kcal/mol) |
| --- | --- |
| CC#C/C=C\[C@@H](C=O)COC | 0.0 |
| CC#C/C=C/[C@@H](C=O)COC | 1.2 |

C12H13NO2S (±0.7 kcal/mol):

| isomer | relative enthalpy (kcal/mol) |
| --- | --- |
| CS(=O)(=O)[C@H]1C=C[C@H](c2ccncc2)C=C1 | 0.0 |
| O=[N+]([O-])c1ccc([C@@H]2CCC=C[C@H]2S)cc1 | 38.6 |
| CS[C@@H]1CCC=C1c1ccc([N+](=O)[O-])cc1 | 40.1 |
| CSC1=CCC[C@@H]1c1ccc([N+](=O)[O-])cc1 | 42.1 |